Reaction enthalpies from bond strengths (computed, isolated molecules, 298.15 K, bond dissociation enthalpies in kcal/mol, machine-learned potential, ±0.6 kcal/mol)

O=C(NCc1ccccc1)C(Br)CCO + C (methane) -> CCC(Br)C(=O)NCc1ccccc1 + CO (methanol); broken C-C in O=C(NCc1ccccc1)C(Br)CCO 88.4, C-H in C (methane) 104.7; formed C-C in CCC(Br)C(=O)NCc1ccccc1 88.5, C-H in CO (methanol) 96.0; ΔH 193.1 - 184.5 = 8.6 kcal/mol